Computed bonds broken and formed (isolated molecules, 298.15 K, bond dissociation enthalpies in kJ/mol, machine-learned potential, ±2 kJ/mol):

c1cc(C2CO2)on1 + C (methane) → CC1CO1 (methyloxirane) + c1cnoc1
Broken: C-C in c1cc(C2CO2)on1 483.5, C-H in C (methane) 438.0
Formed: C-C in CC1CO1 (methyloxirane) 404.7, C-H in c1cnoc1 497.3
ΔH = 921.5 - 902.0 = 19.5 kJ/mol

C=C(C)c1cncs1 + F (hydrogen fluoride) → Fc1cncs1 + C=CC (propene)
Broken: C-C in C=C(C)c1cncs1 504.0, F-H in F (hydrogen fluoride) 570.3
Formed: C-F in Fc1cncs1 514.9, C-H in C=CC (propene) 450.4
ΔH = 1074.3 - 965.3 = 109.0 kJ/mol

CC(=O)Oc1cncs1 + CCl (chloromethane) → C (methane) + CC(=O)Oc1scnc1Cl
Broken: H-C in CC(=O)Oc1cncs1 482.9, C-Cl in CCl (chloromethane) 349.7
Formed: H-C in C (methane) 438.0, C-Cl in CC(=O)Oc1scnc1Cl 410.1
ΔH = 832.6 - 848.1 = -15.5 kJ/mol